# Enthalpies of homolysis, calculated (isolated molecules, 298.15 K, some bonds left out, ±2 kJ/mol)

## C=CCC=CCS(C)=O

| bond | radicals formed | enthalpy of homolysis (kJ/mol) |
| --- | --- | --- |
| C-S | [CH2]C=CCC=C + C[S]=O | 169 |
| C-S | C=CCC=CC[S]=O + [CH3] | 231 |
| C-H | C=C[CH]C=CCS(C)=O + [H] | 317 |
| C-C | [CH]=C + [CH2]C=CCS(C)=O | 357 |
| C-H | C=CCC=C[CH]S(C)=O + [H] | 361 |
| C-C | [CH2]C=C + [CH]=CCS(C)=O | 362 |
| C-H | [CH2]S(=O)CC=CCC=C + [H] | 424 |
| C-C | [CH]=CCC=C + [CH2]S(C)=O | 427 |
| C-H | C=[C]CC=CCS(C)=O + [H] | 452 |
| C-H | C=CCC=[C]CS(C)=O + [H] | 452 |
| C-H | C=CC[C]=CCS(C)=O + [H] | 453 |
| C-H | [CH]=CCC=CCS(C)=O + [H] | 464 |

## NC=CC=C=O

| bond | radicals formed | enthalpy of homolysis (kJ/mol) |
| --- | --- | --- |
| N-H | [NH]C=CC=C=O + [H] | 333 |
| C-H | NC=C[C]=C=O + [H] | 353 |
| C-N | [NH2] + [CH]=CC=C=O | 428 |
| C-H | NC=[C]C=C=O + [H] | 445 |
| C-H | N[C]=CC=C=O + [H] | 446 |
| C-C | [CH]=CN + [CH]=C=O | 450 |

## CC(C)c1cccc(C=CCN(C)C)c1

| bond | radicals formed | enthalpy of homolysis (kJ/mol) |
| --- | --- | --- |
| C-N | [CH2]C=Cc1cccc(C(C)C)c1 + C[N]C | 254 |
| C-H | CC(C)c1cccc(C=C[CH]N(C)C)c1 + [H] | 311 |
| C-C | [CH3] + C[CH]c1cccc(C=CCN(C)C)c1 | 320 |
| C-N | C[N]CC=Cc1cccc(C(C)C)c1 + [CH3] | 333 |
| C-H | [CH2]N(C)CC=Cc1cccc(C(C)C)c1 + [H] | 388 |
| C-C | [CH]=Cc1cccc(C(C)C)c1 + [CH2]N(C)C | 390 |
| C-C | C[CH]C + CN(C)CC=Cc1c[c]ccc1 | 421 |
| C-H | [CH2]C(C)c1cccc(C=CCN(C)C)c1 + [H] | 425 |
| C-H | CC(C)c1cccc([C]=CCN(C)C)c1 + [H] | 437 |
| C-H | CC(C)c1cccc(C=[C]CN(C)C)c1 + [H] | 457 |
| C-H | CC(C)c1[c]c(C=CCN(C)C)ccc1 + [H] | 468 |
| C-H | CC(C)c1[c]ccc(C=CCN(C)C)c1 + [H] | 470 |
| C-H | CC(C)c1c[c]cc(C=CCN(C)C)c1 + [H] | 470 |
| C-H | CC(C)c1cc[c]c(C=CCN(C)C)c1 + [H] | 470 |
| C-C | CC(C)c1c[c]ccc1 + [CH]=CCN(C)C | 489 |

## C=CC(C)N=O

| bond | radicals formed | enthalpy of homolysis (kJ/mol) |
| --- | --- | --- |
| C-N | C=C[CH]C + [N]=O | 105 |
| C-C | C=C[CH]N=O + [CH3] | 233 |
| C-H | C=C[C](C)N=O + [H] | 264 |
| C-C | [CH]=C + C[CH]N=O | 290 |
| C-H | C=[C]C(C)N=O + [H] | 446 |
| C-H | [CH]=CC(C)N=O + [H] | 466 |

## O=C(O)c1ccc(C2CC2)cc1C1CC1

| bond | radicals formed | enthalpy of homolysis (kJ/mol) |
| --- | --- | --- |
| C-H | O=C(O)c1ccc([C]2CC2)cc1C1CC1 + [H] | 407 |
| C-H | O=C(O)c1ccc(C2CC2)cc1[C]1CC1 + [H] | 407 |
| C-C | O=[C]O + [c]1ccc(C2CC2)cc1C1CC1 | 437 |
| O-H | [O]C(=O)c1ccc(C2CC2)cc1C1CC1 + [H] | 450 |
| C-O | O=[C]c1ccc(C2CC2)cc1C1CC1 + [OH] | 450 |
| C-H | O=C(O)c1ccc(C2[CH]C2)cc1C1CC1 + [H] | 453 |
| C-H | O=C(O)c1ccc(C2CC2)cc1C1[CH]C1 + [H] | 455 |
| C-C | O=C(O)c1[c]cc(C2CC2)cc1 + [CH]1CC1 | 463 |
| C-H | O=C(O)c1ccc(C2CC2)[c]c1C1CC1 + [H] | 466 |
| C-H | O=C(O)c1c[c]c(C2CC2)cc1C1CC1 + [H] | 471 |
| C-H | O=C(O)c1[c]cc(C2CC2)cc1C1CC1 + [H] | 473 |
| C-C | O=C(O)c1cc[c]cc1C1CC1 + [CH]1CC1 | 474 |

## CCc1cc(NC(C)=O)oc1C(C)=O

| bond | radicals formed | enthalpy of homolysis (kJ/mol) |
| --- | --- | --- |
| C-N | CCc1cc([NH])oc1C(C)=O + C[C]=O | 297 |
| C-C | [CH3] + [CH2]c1cc(NC(C)=O)oc1C(C)=O | 321 |
| N-H | CCc1cc([N]C(C)=O)oc1C(C)=O + [H] | 358 |
| C-H | C[CH]c1cc(NC(C)=O)oc1C(C)=O + [H] | 359 |
| C-C | CCc1cc(NC(C)=O)oc1[C]=O + [CH3] | 359 |
| C-C | CCc1cc(N[C]=O)oc1C(C)=O + [CH3] | 376 |
| C-H | [CH2]C(=O)c1oc(NC(C)=O)cc1CC + [H] | 403 |
| C-H | [CH2]C(=O)Nc1cc(CC)c(C(C)=O)o1 + [H] | 408 |
| C-H | [CH2]Cc1cc(NC(C)=O)oc1C(C)=O + [H] | 429 |
| C-C | CCc1[c]oc(NC(C)=O)c1 + C[C]=O | 459 |
| C-C | [CH2]C + CC(=O)Nc1c[c]c(C(C)=O)o1 | 463 |
| C-N | CCc1c[c]oc1C(C)=O + CC([NH])=O | 493 |
| C-H | CCc1[c]c(NC(C)=O)oc1C(C)=O + [H] | 509 |

## NCCN(C=O)CN

| bond | radicals formed | enthalpy of homolysis (kJ/mol) |
| --- | --- | --- |
| C-C | [CH2]N + [CH2]N(C=O)CN | 322 |
| C-N | [CH2]N(C=O)CCN + [NH2] | 344 |
| C-N | [NH2] + [CH2]CN(C=O)CN | 367 |
| C-N | NCC[N]C=O + [CH2]N | 375 |
| C-H | N[CH]N(C=O)CCN + [H] | 382 |
| C-H | N[CH]CN(C=O)CN + [H] | 389 |
| C-H | NCCN([C]=O)CN + [H] | 393 |
| C-N | NCC[N]CN + [CH]=O | 393 |
| C-N | [CH2]CN + NC[N]C=O | 399 |
| C-H | NC[CH]N(C=O)CN + [H] | 402 |
| N-H | [NH]CCN(C=O)CN + [H] | 416 |
| N-H | [NH]CN(C=O)CCN + [H] | 425 |

## OCCC(CCCl)C1CC1

| bond | radicals formed | enthalpy of homolysis (kJ/mol) |
| --- | --- | --- |
| C-Cl | [CH2]CC(CCO)C1CC1 + [Cl] | 355 |
| C-C | [CH2]O + [CH2]C(CCCl)C1CC1 | 358 |
| C-C | OCC[CH]C1CC1 + [CH2]CCl | 360 |
| C-C | [CH2]CO + ClCC[CH]C1CC1 | 361 |
| C-C | [CH2]C(CCO)C1CC1 + [CH2]Cl | 370 |
| C-O | [OH] + [CH2]CC(CCCl)C1CC1 | 391 |
| C-H | O[CH]CC(CCCl)C1CC1 + [H] | 395 |
| C-C | OCC[CH]CCCl + [CH]1CC1 | 400 |
| C-H | OCC[C](CCCl)C1CC1 + [H] | 403 |
| C-H | OCCC([CH]CCl)C1CC1 + [H] | 404 |
| C-H | OCCC(C[CH]Cl)C1CC1 + [H] | 407 |
| C-H | OC[CH]C(CCCl)C1CC1 + [H] | 417 |
| O-H | [O]CCC(CCCl)C1CC1 + [H] | 437 |
| C-H | OCCC(CCCl)[C]1CC1 + [H] | 442 |
| C-H | OCCC(CCCl)C1[CH]C1 + [H] | 456 |